## Conformers, computed (gas phase, atoms numbered as in the SMILES, hydrogens last, from a machine-learned potential, ±0.1 kcal/mol)

### CC(=O)ON1C[C@H](Br)CC1=O

conformer	shape	ΔE (kcal/mol)
1	C1-C2-O4-N5 -173°; C2-O4-N5-C6 -80°	0.00
2	C1-C2-O4-N5 -172°; C2-O4-N5-C6 -79°	1.09
3	C1-C2-O4-N5 -176°; C2-O4-N5-C6 -110°	1.43
4	C1-C2-O4-N5 175°; C2-O4-N5-C6 111°	2.44
5	C1-C2-O4-N5 1°; C2-O4-N5-C6 130°	3.54

19
CC(=O)ON1C[C@H](Br)CC1=O conformer 1, 0.00 kcal/mol
C 0.3824 0.6011 3.2671
C 0.4762 0.5220 1.7790
O 1.3697 0.8948 1.0790
O -0.6685 -0.0745 1.2835
N -0.5920 -0.3360 -0.0738
C -0.8396 0.7425 -1.0100
C -0.5548 0.0349 -2.3335
Br -2.1647 -0.8501 -2.9865
C 0.5209 -0.9907 -1.9869
C 0.3555 -1.2443 -0.5018
O 0.9249 -2.0452 0.1942
H -0.5977 0.9629 3.5660
H 0.5106 -0.4007 3.6728
H 1.1643 1.2524 3.6397
H -0.1354 1.5654 -0.8608
H -1.8615 1.1004 -0.9284
H -0.2714 0.7234 -3.1195
H 1.5118 -0.5502 -2.1168
H 0.4692 -1.9080 -2.5633

19
CC(=O)ON1C[C@H](Br)CC1=O conformer 2, 1.09 kcal/mol
C 2.8359 -0.3109 -1.6949
C 1.6736 -0.3420 -0.7587
O 1.6355 -0.7826 0.3510
O 0.5789 0.2446 -1.3695
N -0.4836 0.3996 -0.4980
C -1.3337 -0.7438 -0.1956
C -1.6968 -0.4766 1.2691
Br -3.4749 -1.1059 1.7056
C -1.5142 1.0225 1.4616
C -0.3664 1.3286 0.5124
O 0.4694 2.1928 0.5816
H 3.6042 -0.9840 -1.3329
H 3.2209 0.7069 -1.7228
H 2.5236 -0.5817 -2.6997
H -0.7831 -1.6740 -0.3126
H -2.2108 -0.7518 -0.8410
H -1.0241 -1.0257 1.9196
H -1.2563 1.3055 2.4765
H -2.3980 1.5783 1.1483

19
CC(=O)ON1C[C@H](Br)CC1=O conformer 3, 1.43 kcal/mol
C 0.1800 0.0953 3.4673
C 0.6535 0.1965 2.0527
O 1.7491 0.4537 1.6627
O -0.4183 -0.0519 1.2112
N -0.0470 -0.0747 -0.1216
C -0.4975 1.0115 -0.9687
C 0.0457 0.5174 -2.3071
Br -0.8932 1.3138 -3.7999
C -0.0823 -0.9988 -2.2357
C 0.0011 -1.3008 -0.7467
O 0.0860 -2.3703 -0.2001
H -0.6186 0.8137 3.6399
H 1.0117 0.2916 4.1332
H -0.2212 -0.9000 3.6437
H -0.0574 1.9558 -0.6592
H -1.5871 1.0933 -0.9774
H 1.0821 0.8169 -2.4204
H -1.0640 -1.3293 -2.5769
H 0.6775 -1.5336 -2.7968

19
CC(=O)ON1C[C@H](Br)CC1=O conformer 4, 2.44 kcal/mol
C 3.2939 -0.7616 -0.6771
C 2.1239 -0.0100 -0.1278
O 2.1317 0.9674 0.5508
O 0.9615 -0.6399 -0.5485
N -0.1736 -0.0742 -0.0000
C -1.0545 0.6583 -0.8796
C -2.2217 0.9528 0.0629
Br -1.9237 2.6366 0.9945
C -2.2200 -0.2150 1.0469
C -0.8043 -0.7603 1.0097
O -0.3131 -1.6219 1.6941
H 3.2841 -1.7768 -0.2867
H 3.2217 -0.8184 -1.7609
H 4.2070 -0.2559 -0.3862
H -1.3835 0.0372 -1.7194
H -0.5737 1.5578 -1.2537
H -3.1584 1.0813 -0.4650
H -2.8780 -1.0108 0.6913
H -2.5192 0.0533 2.0546

### CC(=O)ON1C[C@H](C#N)CC1=O

conformer	shape	ΔE (kcal/mol)
1	C1-C2-O4-N5 -173°; C2-O4-N5-C6 -80°	0.00
2	C1-C2-O4-N5 -174°; C2-O4-N5-C6 -91°	0.18
3	C1-C2-O4-N5 175°; C2-O4-N5-C6 113°	1.81
4	C1-C2-O4-N5 1°; C2-O4-N5-C6 131°	3.14

### CC(=O)ON1C[C@H](C(=O)O)CC1=O

conformer	shape	ΔE (kcal/mol)
1	C1-C2-O4-N5 -173°; C2-O4-N5-C6 -95°; C6-C7-C8-O9 -111°; C7-C8-O10-H20 -179°	0.00
2	C1-C2-O4-N5 -175°; C2-O4-N5-C6 -100°; C6-C7-C8-O9 -13°; C7-C8-O10-H20 178°	0.02
3	C1-C2-O4-N5 -175°; C2-O4-N5-C6 -107°; C6-C7-C8-O9 -113°; C7-C8-O10-H20 -179°	0.09
4	C1-C2-O4-N5 175°; C2-O4-N5-C6 91°; C6-C7-C8-O9 -125°; C7-C8-O10-H20 180°	0.51
5	C1-C2-O4-N5 173°; C2-O4-N5-C6 127°; C6-C7-C8-O9 19°; C7-C8-O10-H20 -178°	0.99

### CC(=O)ON1C[C@H](C(C)(C)C)CC1=O

conformer	shape	ΔE (kcal/mol)
1	C1-C2-O4-N5 -172°; C2-O4-N5-C6 -82°; C6-C7-C8-C9 -180°	0.00
2	C1-C2-O4-N5 -173°; C2-O4-N5-C6 -92°; C6-C7-C8-C9 59°	0.58
3	C1-C2-O4-N5 175°; C2-O4-N5-C6 91°; C6-C7-C8-C9 180°	0.81
4	C1-C2-O4-N5 -1°; C2-O4-N5-C6 -134°; C6-C7-C8-C9 -61°	2.66
5	C1-C2-O4-N5 1°; C2-O4-N5-C6 135°; C6-C7-C8-C9 -58°	3.44

### CC(=O)ON1C[C@H](C(C)=O)CC1=O

conformer	shape	ΔE (kcal/mol)
1	C1-C2-O4-N5 -174°; C2-O4-N5-C6 -101°; C6-C7-C8-C9 179°	0.00
2	C1-C2-O4-N5 175°; C2-O4-N5-C6 95°; C6-C7-C8-C9 -61°	0.14
3	C1-C2-O4-N5 -175°; C2-O4-N5-C6 -89°; C6-C7-C8-C9 73°	0.16
4	C1-C2-O4-N5 176°; C2-O4-N5-C6 87°; C6-C7-C8-C9 33°	0.27
5	C1-C2-O4-N5 -171°; C2-O4-N5-C6 -80°; C6-C7-C8-C9 71°	0.33

### CC(=O)ON1C[C@H](C(N)=O)CC1=O

conformer	shape	ΔE (kcal/mol)
1	C1-C2-O4-N5 173°; C2-O4-N5-C6 107°; C6-C7-C8-N9 -37°; C7-C8-N9-H20 -1°; hydrogen bond N9-H···O3 2.13 Å	0.00
2	C1-C2-O4-N5 -174°; C2-O4-N5-C6 -79°; C6-C7-C8-N9 -40°; C7-C8-N9-H20 -5°	1.52
3	C1-C2-O4-N5 -173°; C2-O4-N5-C6 -92°; C6-C7-C8-N9 123°; C7-C8-N9-H20 179°	2.61